Acidities (calculated, gas phase, 298.15 K, ±0.6 kcal/mol)

Nc1cc(Br)cc(Br)c1

ion formed: atom, deprotonation enthalpy (kcal/mol)
- [NH-]c1cc(Br)cc(Br)c1: N, 351.8

C#CC1(S(=O)(=O)Nc2cncc(OC)n2)NC(OC)CS1

- C#CC1(S(=O)(=O)[N-]c2cncc(OC)n2)NC(OC)CS1: N, 322.3
- [C-]#CC1(S(=O)(=O)Nc2cncc(OC)n2)NC(OC)CS1: C, 352.8

C=CC1(C(=O)c2ccc3snnc3n2)CCNc2cnccc21

- C=CC1(C(=O)c2ccc3snnc3n2)CC[N-]c2cnccc21: N, 350.0

C[Si](C)(C)C=COCC=O

- C[Si](C)(C)C=CO[CH-]C=O: C, 354.8

COC(=O)CNC(=O)CC(=O)OC

- COC(=O)[CH-]C(=O)NCC(=O)OC: C, 342.3
- COC(=O)C[N-]C(=O)CC(=O)OC: N, 351.4
- COC(=O)[CH-]NC(=O)CC(=O)OC: C, 358.1

C#Cc1ccnc(Cl)n1

- [C-]#Cc1ccnc(Cl)n1: C, 355.8

O=C(CC(F)(F)F)c1ccccc1

- O=C([CH-]C(F)(F)F)c1ccccc1: C, 344.4